**Computed bonds broken and formed (gas phase, 298.15 K, bond dissociation enthalpies in kcal/mol, from a machine-learned potential, ±0.5 kcal/mol)**

CC(=O)NC(C)(C)CN + BrBr → CC(=O)NC(C)(C)Br + NCBr: ΔH -8.7 kcal/mol
  broken: C-C in CC(=O)NC(C)(C)CN 79.4, Br-Br in BrBr 46.0
  formed: C-Br in CC(=O)NC(C)(C)Br 66.0, C-Br in NCBr 68.1

CSn1ccc(=O)cc1 + ClCl → Cl + CSn1ccc(=O)c(Cl)c1: ΔH -27.0 kcal/mol
  broken: H-C in CSn1ccc(=O)cc1 115.5, Cl-Cl in ClCl 57.8
  formed: H-Cl in Cl 103.0, C-Cl in CSn1ccc(=O)c(Cl)c1 97.3